Reaction thermochemistry, calculated (gas phase, 298.15 K, ±0.6 kcal/mol)

reaction: heat of reaction (kcal/mol)
CCCC=NC[N+](=O)[O-] + methane, C = C=NC[N+](=O)[O-] + butane, CCCC: 9.9
CCCC=NC[N+](=O)[O-] + hydrogen, [H][H] = CCCCNC[N+](=O)[O-]: -25.4
CCCC=NC[N+](=O)[O-] + chlorine, ClCl = CCCC=NC(Cl)[N+](=O)[O-] + hydrogen chloride, Cl: -27.1
CCCC=NC[N+](=O)[O-] + chlorine, ClCl = CCC(Cl)C=NC[N+](=O)[O-] + hydrogen chloride, Cl: -29.4
CCCC=NC[N+](=O)[O-] + 3 hydrogen, [H][H] = CCCC=NCN + 2 water, O: -107.4
CCCC=NCc1ccccc1 + nitric acid, O[N+](=O)[O-] = CCCC=NCc1ccccc1[N+](=O)[O-] + water, O: -29.0
CCCC=NCc1ccccc1 + methane, C = ethane, CC + CCC=NCc1ccccc1: 2.4
CCCC=NCc1ccccc1 + chlorine, ClCl = CCCC=NCc1cccc(Cl)c1 + hydrogen chloride, Cl: -29.8
CCCC=NCc1ccccc1 + chlorine, ClCl = CCCC=NCc1ccccc1Cl + hydrogen chloride, Cl: -30.5
CCCC=NCc1ccccc1 + chlorine, ClCl = ClCCCC=NCc1ccccc1 + hydrogen chloride, Cl: -30.3
CCCC=NCc1ccccc1 + hydrogen, [H][H] = CCCCNCc1ccccc1: -19.9
CCCC=NCc1ccccc1 + nitric acid, O[N+](=O)[O-] = CCCC=NCc1cccc([N+](=O)[O-])c1 + water, O: -31.5
CCCC=NCc1ccccc1 + chlorine, ClCl = CCC(Cl)C=NCc1ccccc1 + hydrogen chloride, Cl: -30.5
CCCN=CCBr + methane, C = propane, CCC + CN=CCBr: 4.3
CCCN=CCBr + chlorine, ClCl = ClCCCN=CCBr + hydrogen chloride, Cl: -30.1
CCCN=CCBr + chlorine, ClCl = CCC(Cl)N=CCBr + hydrogen chloride, Cl: -33.3
CCCN=CCBr + ammonia, N = CCCN=CCN + hydrogen bromide, Br: 4.0
CCCN=CCBr + methane, C = bromomethane, CBr + CC=NCCC: 2.2
CCCN=CCBr + hydrogen, [H][H] = CCCNCCBr: -21.3
CCCN=CCBr + hydrogen chloride, Cl = CCCN=CCCl + hydrogen bromide, Br: 2.3